Reaction enthalpies from bond strengths (computed, isolated molecules, 298.15 K, bond dissociation enthalpies in kJ/mol, from a machine-learned potential, ±2 kJ/mol)

CC(CC=O)CC=O + water, O → methanol, CO + O=CCCCC=O; broken C-C in CC(CC=O)CC=O 369.8, O-H in water, O 496.4; formed C-O in methanol, CO 384.1, C-H in O=CCCCC=O 418.0; ΔH 866.2 - 802.1 = 64.1 kJ/mol

CC(CC=O)CCO + hydrogen sulfide, S → OCCS + CCCC=O; broken C-C in CC(CC=O)CCO 375.9, S-H in hydrogen sulfide, S 380.5; formed C-S in OCCS 320.0, C-H in CCCC=O 413.5; ΔH 756.4 - 733.5 = 22.9 kJ/mol